Calculated conformers (isolated molecules, atoms numbered as in the SMILES, hydrogens last, from a machine-learned potential, ±0.4 kJ/mol)

**CC(=O)N[C@@H](C=O)/C=C/C(F)F**

conformer,shape,relative energy (kJ/mol)
1,C1-C2-N4-C5 -174°; C2-N4-C5-C6 157°; N4-C5-C6-O7 3°; N4-C5-C8-C9 115°; C8-C9-C10-F11 -127°,0.0
2,C1-C2-N4-C5 -177°; C2-N4-C5-C6 93°; N4-C5-C6-O7 149°; N4-C5-C8-C9 20°; C8-C9-C10-F11 123°,6.9
3,C1-C2-N4-C5 -174°; C2-N4-C5-C6 -53°; N4-C5-C6-O7 160°; N4-C5-C8-C9 14°; C8-C9-C10-F11 125°,8.1
4,C1-C2-N4-C5 -176°; C2-N4-C5-C6 91°; N4-C5-C6-O7 151°; N4-C5-C8-C9 20°; C8-C9-C10-F11 7°,10.2
5,C1-C2-N4-C5 -168°; C2-N4-C5-C6 83°; N4-C5-C6-O7 13°; N4-C5-C8-C9 -109°; C8-C9-C10-F11 6°,10.6

**COCO/C=C\c1ccc(OC)cc1**

conformer,shape,relative energy (kJ/mol)
1,C1-O2-C3-O4 -64°; O2-C3-O4-C5 -67°; C3-O4-C5-C6 164°; C5-C6-C7-C8 4°; C9-C10-O11-C12 -180°,0.0
2,C1-O2-C3-O4 64°; O2-C3-O4-C5 66°; C3-O4-C5-C6 -171°; C5-C6-C7-C8 -3°; C9-C10-O11-C12 -1°,0.1
3,C1-O2-C3-O4 -67°; O2-C3-O4-C5 166°; C3-O4-C5-C6 176°; C5-C6-C7-C8 -2°; C9-C10-O11-C12 -179°,11.2
4,C1-O2-C3-O4 68°; O2-C3-O4-C5 -180°; C3-O4-C5-C6 171°; C5-C6-C7-C8 5°; C9-C10-O11-C12 -1°,11.4

**CP(C)C[C@@H](O)[C@@H](O)c1ccco1**

conformer,shape,relative energy (kJ/mol)
1,C1-P2-C4-C5 -163°; P2-C4-C5-O6 -63°; C4-C5-O6-H23 101°; C4-C5-C7-O8 -79°; C5-C7-O8-H25 62°; hydrogen bond O6-H···O8 2.10 Å,0.0
2,C1-P2-C4-C5 96°; P2-C4-C5-O6 177°; C4-C5-O6-H23 175°; C4-C5-C7-O8 180°; C5-C7-O8-H25 169°; hydrogen bond O6-H···O8 2.24 Å,5.8
3,C1-P2-C4-C5 -174°; P2-C4-C5-O6 57°; C4-C5-O6-H23 -41°; C4-C5-C7-O8 -62°; C5-C7-O8-H25 -47°; hydrogen bond O8-H···O6 2.21 Å,6.0
4,C1-P2-C4-C5 173°; P2-C4-C5-O6 63°; C4-C5-O6-H23 176°; C4-C5-C7-O8 -179°; C5-C7-O8-H25 163°,6.0
5,C1-P2-C4-C5 173°; P2-C4-C5-O6 66°; C4-C5-O6-H23 178°; C4-C5-C7-O8 59°; C5-C7-O8-H25 79°,8.1

**CC#CCOC(=O)OCCN**

conformer,shape,relative energy (kJ/mol)
1,C3-C4-O5-C6 80°; C4-O5-C6-O7 4°; O5-C6-O8-C9 -177°; C6-O8-C9-C10 -178°; O8-C9-C10-N11 -64°,0.0
2,C3-C4-O5-C6 81°; C4-O5-C6-O7 4°; O5-C6-O8-C9 -179°; C6-O8-C9-C10 -174°; O8-C9-C10-N11 62°,0.6
3,C3-C4-O5-C6 81°; C4-O5-C6-O7 5°; O5-C6-O8-C9 -178°; C6-O8-C9-C10 180°; O8-C9-C10-N11 -62°,0.7
4,C3-C4-O5-C6 79°; C4-O5-C6-O7 5°; O5-C6-O8-C9 179°; C6-O8-C9-C10 -83°; O8-C9-C10-N11 -59°,1.1
5,C3-C4-O5-C6 -180°; C4-O5-C6-O7 0°; O5-C6-O8-C9 -179°; C6-O8-C9-C10 178°; O8-C9-C10-N11 -61°,1.1

**O=C(O)c1nnnc2c1CC[C@@H](CS[C@@H]1CCc3scnc31)C2**

conformer,shape,relative energy (kJ/mol)
1,O1-C2-O3-H24 -179°; O1-C2-C4-N5 177°; C11-C12-C13-S14 -61°; C12-C13-S14-C15 159°; C13-S14-C15-C16 66°; hydrogen bond O3-H···N5 1.93 Å,0.0
2,O1-C2-O3-H24 179°; O1-C2-C4-N5 -177°; C11-C12-C13-S14 -62°; C12-C13-S14-C15 -66°; C13-S14-C15-C16 -149°; hydrogen bond O3-H···N5 1.94 Å,0.5
3,O1-C2-O3-H24 -179°; O1-C2-C4-N5 178°; C11-C12-C13-S14 179°; C12-C13-S14-C15 -111°; C13-S14-C15-C16 100°; hydrogen bond O3-H···N5 1.94 Å,2.7
4,O1-C2-O3-H24 179°; O1-C2-C4-N5 -177°; C11-C12-C13-S14 -65°; C12-C13-S14-C15 -171°; C13-S14-C15-C16 -172°; hydrogen bond O3-H···N5 1.94 Å,8.7
5,O1-C2-O3-H24 179°; O1-C2-C4-N5 -178°; C11-C12-C13-S14 -72°; C12-C13-S14-C15 143°; C13-S14-C15-C16 67°; hydrogen bond O3-H···N5 1.94 Å,10.1

**O=C(O)c1nnnc2c1CC[C@@H](CS[C@H]1CCc3scnc31)C2**

conformer,shape,relative energy (kJ/mol)
1,O1-C2-O3-H24 179°; O1-C2-C4-N5 -177°; C11-C12-C13-S14 -66°; C12-C13-S14-C15 -61°; C13-S14-C15-C16 -163°; hydrogen bond O3-H···N5 1.94 Å,0.0
2,O1-C2-O3-H24 179°; O1-C2-C4-N5 -177°; C11-C12-C13-S14 -171°; C12-C13-S14-C15 -117°; C13-S14-C15-C16 -55°; hydrogen bond O3-H···N5 1.94 Å,7.1
3,O1-C2-O3-H24 179°; O1-C2-C4-N5 -178°; C11-C12-C13-S14 -74°; C12-C13-S14-C15 157°; C13-S14-C15-C16 172°; hydrogen bond O3-H···N5 1.94 Å,9.0
4,O1-C2-O3-H24 179°; O1-C2-C4-N5 -177°; C11-C12-C13-S14 62°; C12-C13-S14-C15 -90°; C13-S14-C15-C16 -179°; hydrogen bond O3-H···N5 1.94 Å,9.2
5,O1-C2-O3-H24 179°; O1-C2-C4-N5 -177°; C11-C12-C13-S14 -68°; C12-C13-S14-C15 179°; C13-S14-C15-C16 -73°; hydrogen bond O3-H···N5 1.94 Å,12.9